Bond dissociation enthalpies, computed (isolated molecules, 298.15 K, some bonds left out, ±0.6 kcal/mol):

**CONC(N)c1ccc(OC(C)Oc2conn2)nc1**

bond	radicals formed	bond dissociation enthalpy (kcal/mol)
C-O	[CH3] (methyl radical) + CC(Oc1ccc(C(N)N[O])cn1)Oc1conn1	55.7
N-O	C[O] (methoxy radical) + CC(Oc1ccc(C([NH])N)cn1)Oc1conn1	57.9
C-N	CO[NH] + CC(Oc1ccc([CH]N)cn1)Oc1conn1	55.0
C-N	CON[CH]c1ccc(OC(C)Oc2conn2)nc1 + [NH2] (amino radical)	76.2
C-C	CON[CH]N + CC(Oc1cc[c]cn1)Oc1conn1	98.9
C-O	CONC(N)c1cc[c]nc1 + CC([O])Oc1conn1	103.2
C-O	CONC(N)c1ccc([O])nc1 + C[CH]Oc1conn1	78.6
C-C	CONC(N)c1ccc(O[CH]Oc2conn2)nc1 + [CH3] (methyl radical)	94.7
C-O	CONC(N)c1ccc(OC(C)[O])nc1 + [c]1conn1	107.2
C-H	[CH2]ONC(N)c1ccc(OC(C)Oc2conn2)nc1 + [H] (hydrogen atom)	97.3
N-H	CO[N]C(N)c1ccc(OC(C)Oc2conn2)nc1 + [H] (hydrogen atom)	83.1
C-H	CON[C](N)c1ccc(OC(C)Oc2conn2)nc1 + [H] (hydrogen atom)	82.9
N-H	CONC([NH])c1ccc(OC(C)Oc2conn2)nc1 + [H] (hydrogen atom)	102.1
C-H	CONC(N)c1[c]cc(OC(C)Oc2conn2)nc1 + [H] (hydrogen atom)	112.7
C-H	CONC(N)c1c[c]c(OC(C)Oc2conn2)nc1 + [H] (hydrogen atom)	114.7
C-H	CONC(N)c1ccc(O[C](C)Oc2conn2)nc1 + [H] (hydrogen atom)	99.3
C-H	[CH2]C(Oc1ccc(C(N)NOC)cn1)Oc1conn1 + [H] (hydrogen atom)	105.1
C-H	CONC(N)c1[c]nc(OC(C)Oc2conn2)cc1 + [H] (hydrogen atom)	108.4

**CONc1ccccc1**

bond	radicals formed	bond dissociation enthalpy (kcal/mol)
C-O	[CH3] (methyl radical) + [O]Nc1ccccc1	50.6
N-O	C[O] (methoxy radical) + [NH]c1ccccc1	42.2
C-N	CO[NH] + [c]1ccccc1 (phenyl radical)	83.3
C-H	[CH2]ONc1ccccc1 + [H] (hydrogen atom)	97.3
N-H	CO[N]c1ccccc1 + [H] (hydrogen atom)	73.3
C-H	CONc1[c]cccc1 + [H] (hydrogen atom)	113.2
C-H	CONc1c[c]ccc1 + [H] (hydrogen atom)	112.4
C-H	CONc1cc[c]cc1 + [H] (hydrogen atom)	113.5